Deprotonation enthalpies, calculated (gas phase, 298.15 K, ±2 kJ/mol)

C=NCB(O)O:

ion formed,atom,deprotonation enthalpy (kJ/mol)
C=NCB([O-])O,O,1496.0

C#CCC(=O)C1CO1:

ion formed,atom,deprotonation enthalpy (kJ/mol)
C#C[CH-]C(=O)C1CO1,C,1441.9
[C-]#CCC(=O)C1CO1,C,1543.0
C#CCC(=O)[C-]1CO1,C,1559.1

COC(=O)CNCC#N:

ion formed,atom,deprotonation enthalpy (kJ/mol)
COC(=O)[CH-]NCC#N,C,1502.1
COC(=O)C[N-]CC#N,N,1543.2
COC(=O)CN[CH-]C#N,C,1550.3

OCCC1CNCN1:

ion formed,atom,deprotonation enthalpy (kJ/mol)
[O-]CCC1CNCN1,O,1554.6
OCCC1C[N-]CN1,N,1557.0
OCCC1CNC[N-]1,N,1557.5

COc1cccc(O)c1:

ion formed,atom,deprotonation enthalpy (kJ/mol)
COc1cccc([O-])c1,O,1457.0

NC(=O)CC(=O)NCO:

ion formed,atom,deprotonation enthalpy (kJ/mol)
NC(=O)[CH-]C(=O)NCO,C,1433.7
NC(=O)CC(=O)[N-]CO,N,1435.2
[NH-]C(=O)CC(=O)NCO,N,1439.7
NC(=O)CC(=O)NC[O-],O,1487.3

CC(=O)CC1CSCS1:

ion formed,atom,deprotonation enthalpy (kJ/mol)
CC(=O)[CH-]C1CSCS1,C,1484.1
[CH2-]C(=O)CC1CSCS1,C,1502.6

CN(CCCO)[N+](=O)[O-]:

ion formed,atom,deprotonation enthalpy (kJ/mol)
CN(CCC[O-])[N+](=O)[O-],O,1516.9